## Geometry, calculated (gas phase, Å, at the energy minimum)

### C=CN1C[C@H](F)[C@H]1C(=O)N([C@@H]1CCCN1)[C@](C)(CBr)CS(C)(=O)=O, C15H25BrFN3O3S

49
C15H25BrFN3O3S
H -4.5775 2.4036 -0.1512
H -2.6527 1.2858 0.8096
N 1.1825 -0.3741 1.8072
N 0.0451 0.2889 -0.2461
H -0.6814 2.1142 2.2673
C -3.8480 -1.5371 -0.6944
H 0.5522 -0.0912 3.8323
C 1.3571 1.6755 2.8767
H 2.6428 0.7530 0.4105
C 1.6233 -0.3987 -2.0610
H -2.1539 -2.6827 -1.6447
C -1.8794 -1.2833 0.0893
H 4.2380 -1.2678 -0.9577
H 2.5145 -0.0869 -2.6029
H 1.1551 2.2614 3.7698
C -3.4131 0.7172 0.2864
S 2.0278 -1.9908 -1.3612
H -5.2475 0.7916 -0.7687
F -2.7320 -3.5298 0.0881
H 3.2086 -1.2144 0.5253
C 0.2643 1.8262 1.8100
C 2.3265 1.3662 -0.4229
C 3.4719 -1.7675 -0.3710
C -2.5882 -2.4034 -0.6931
H 0.8649 -0.6725 -2.7923
H -1.4121 -1.6543 0.9978
C -0.9608 -0.4646 -0.8077
H 2.3248 1.9808 2.4814
C 1.3692 0.1735 3.1485
H -0.3406 1.4540 -2.6080
H 3.7916 -2.7774 -0.1218
H 2.1051 2.3661 -0.0596
H -0.8638 0.0549 1.5506
O 2.3976 -2.8036 -2.4817
Br 1.7213 2.6162 -3.3388
O 0.9707 -2.4338 -0.4893
H 3.1435 1.4644 -1.1336
C 0.1067 0.4068 1.2074
H 0.4961 2.5778 1.0637
H -4.0159 -1.0433 -1.6549
H 0.1716 2.6710 -1.4090
O -1.1665 -0.4936 -2.0126
H 0.9685 -1.3639 1.7858
C -4.4705 1.3359 -0.2522
C 0.4911 1.8455 -2.0387
H -4.7559 -2.0233 -0.3430
H 2.3038 -0.1784 3.5812
C 1.1303 0.7561 -1.1600
N -3.2069 -0.6507 0.2894

Rotational constants (GHz): 0.208, 0.142, 0.133

### C=CN1C[C@H](F)[C@@H]1C(=O)N([C@H]1CCCN1)[C@](C)(CBr)CS(C)(=O)=O, C15H25BrFN3O3S

49
C15H25BrFN3O3S
C 0.2536 -3.3558 -1.7201
H 1.1039 -0.5627 4.6489
C -1.4802 0.9596 -2.2248
C 0.5791 3.2131 0.6802
H -0.8034 -4.9585 1.8705
O 1.9944 -0.6174 -0.4662
H -1.7413 0.4509 0.7320
H -0.8069 2.5357 -0.9751
H 3.1167 3.0206 -0.1281
O 0.1568 1.8089 3.4583
H -0.5007 -4.1393 -1.8363
H -1.0748 -2.0005 -2.8925
H -3.5914 0.6083 -2.6952
H -3.9365 0.5028 0.0210
C -0.9322 1.4658 -0.8575
C -2.8684 0.3926 -1.9106
C 1.2889 1.9211 0.2677
C 0.8252 -0.3044 -0.6163
H 3.0879 1.3698 -0.8218
C -0.1885 -1.4072 -0.9310
H -2.8375 -0.6903 -1.7838
N 0.3811 0.9803 -0.4360
Br 1.9883 2.9801 -2.3302
C 2.5069 2.2571 -0.6040
H -0.5385 -2.5622 1.4968
H -1.5656 1.8180 -2.8899
N 0.2312 -2.7072 -0.4124
C 1.8846 1.2686 1.5403
H 1.2219 3.7430 1.3815
H -0.8129 0.2619 -2.7191
H 2.5090 0.4673 4.2659
H 2.4919 2.0063 2.0648
C -3.2268 1.0682 -0.5789
S 0.7092 0.6902 2.7534
H 1.2335 -3.7286 -2.0164
H 2.2071 -1.0374 3.3254
F 0.8287 -1.4733 -3.1758
C 1.7579 -0.2033 3.8576
H -0.3671 3.0109 1.1759
H -3.6653 2.0500 -0.7731
H 0.4149 3.8639 -0.1750
O -0.1804 -0.2691 2.1505
H -1.1944 -1.1225 -0.6286
C -0.1289 -2.0171 -2.3560
N -1.9733 1.2435 0.1484
H -0.1421 -5.3271 0.1808
C -0.2824 -3.2811 0.7287
H 2.4913 0.4056 1.2786
C -0.4247 -4.5992 0.9279

Rotational constants (GHz): 0.212, 0.173, 0.135

### C=CN1C[C@H](N)[C@H](S(=O)(=O)COCS)[C@]1(NC(C)=O)OC, C11H21N3O5S2

42
C11H21N3O5S2
O 1.3947 -0.5489 2.7951
N -1.2897 -0.5242 -1.0211
O -2.6701 0.6282 0.3529
C -0.0952 0.2937 -0.8160
H -1.2209 -1.1788 -1.7809
C -3.6343 -1.1450 -0.9273
O 1.4309 -3.4522 1.3762
H -1.5601 3.9670 -1.8682
H 1.7480 1.2503 -2.5061
H 2.4221 -0.3610 -2.8353
H -3.8949 -1.8109 -0.1064
H -1.9561 3.3383 -3.5634
H 2.4054 -2.8483 3.1063
H -0.6625 0.1628 1.2405
C -0.9150 2.0021 -2.3402
H -0.8884 1.2207 -3.0895
H 0.1550 3.5306 -0.2864
H -3.3848 -1.7415 -1.8017
C 1.9866 0.2798 -2.0751
H 2.1942 -4.5929 2.8245
S 0.2914 -3.6536 3.8599
C -1.5108 3.1717 -2.5961
H -1.2911 2.6971 0.3531
H 2.6041 1.7797 1.4715
O 0.8057 -0.3975 -1.6540
C 0.2566 0.3779 0.6938
H 2.3205 2.1077 -0.0954
C -0.2734 2.5651 -0.0204
S 1.4247 -0.7834 1.3719
H 2.6915 0.3809 -1.2538
N -0.2536 1.6743 -1.1694
C 0.6297 -2.3732 1.0324
O 2.6930 -0.7486 0.7038
N 1.9911 2.2836 0.8443
H -4.4990 -0.5230 -1.1408
C -2.5074 -0.2520 -0.4754
H -0.3218 -2.3607 1.5719
C 0.6139 1.8572 0.9990
H 0.2695 -2.3355 4.0937
H 0.4734 -2.4074 -0.0430
C 1.7215 -3.6187 2.7598
H 0.3057 2.0887 2.0151

Rotational constants (GHz): 0.428, 0.192, 0.166